## Calculated enthalpies of isomers (gas phase, 298.15 K)

### C12H18FNO2 (±3 kJ/mol)

isomer: relative enthalpy (kJ/mol)
- CCO[C@@H]1CCN[C@@H]1CCc1ccc(F)o1: 119
- O=C[C@]1(F)C[C@@H](C(=O)NC2CCCCC2)C1: 0
- CCOc1cc(F)nc([C@@H](C)CCCO)c1: 2

### C12H22N2O2 (±1.1 kJ/mol)

- CC/C(=N/O)[C@@H]1CN(CCO)[C@H]2CCC[C@@H]12: 6
- CC/C(=N/O)[C@@H]1CN(CCO)[C@@H]2CCC[C@@H]21: 14
- CC/C(=N/O)[C@@H]1CN(CCO)[C@H]2CCC[C@H]12: 59
- CC/C(=N\O)[C@@H]1CN(CCO)[C@H]2CCC[C@@H]12: 0

### C10H12O (±2 kJ/mol)

- C/C=C/c1ccc(OC)cc1: 113
- c1ccc2c(c1)CCCCO2: 51
- Cc1ccc(CCC=O)cc1: 44
- Oc1ccc2c(c1)CCCC2: 0
- C#CCC(=C)CO/C=C/C=C: 399
- CC(=O)CCc1ccccc1: 23
- C=C(C)/C=C/C(=O)CC#CC: 276
- C/C(=C\O)Cc1ccccc1: 79